Reaction enthalpies from bond strengths, calculated (isolated molecules, 298.15 K, bond dissociation enthalpies in kcal/mol, machine-learned potential, ±0.5 kcal/mol):

COCNCC1CC1 + Cl → COCNC(Cl)C1CC1 + [H][H]: ΔH 11.1 kcal/mol
  broken: C-H in COCNCC1CC1 92.1, Cl-H in Cl 103.0
  formed: C-Cl in COCNC(Cl)C1CC1 79.9, H-H in [H][H] 104.1